Calculated positions (Å) and forces (kJ/mol/Å, ±0.9), a distorted molecule. Atoms in the order of the SMILES, hydrogens last

C[S@@](=O)/C(CCO)=N/O:

Energy above the relaxed shape: 1035.4 kJ/mol

atom  x (Å)   y (Å)   z (Å)   Fx (kJ/mol/Å)  Fy (kJ/mol/Å)  Fz (kJ/mol/Å)
C1    0.019   0.688   -2.345  -828.8         -1596.2        2446.3
S2    1.360   0.011   -1.391  255.3          448.8          291.3
O3    2.019   1.285   -0.484  -132.3         -302.0         -269.2
C4    0.488   -0.774  -0.014  -290.0         -147.5         -251.6
C5    0.487   -0.134  1.369   280.4          -1254.0        -4.5
C6    -0.623  0.595   1.588   1745.1         1171.5         625.6
O7    -0.358  1.613   0.798   -380.3         590.0          -423.2
N8    -0.269  -1.728  -0.558  138.4          81.0           272.9
O9    -0.969  -2.461  0.490   -146.9         -160.1         -311.7
H10   -0.371  -0.449  -2.697  14.6           294.7          90.7
H11   0.154   1.070   -3.005  585.1          1388.1         -2314.0
H12   -0.740  1.264   -1.582  175.0          -160.7         -191.7
H13   1.531   -0.163  1.543   74.0           218.3          112.0
H14   0.217   -1.191  1.973   85.0           172.2          -96.6
H15   -0.326  1.140   2.800   -149.7         -189.8         -221.2
H16   -1.407  0.308   1.588   -1659.3        -637.2         -44.9
H17   0.458   2.037   0.494   60.5           -151.0         77.4
H18   -1.492  -3.167  -0.116  173.8          233.6          212.5

Bond to hydrogen, length, relaxed length, force on H away from its neighbour:
C1–H10 1.253 1.087 -297.6
C1–H11 0.774 1.087 2758.8
C1–H12 1.221 1.088 -304.5
C5–H13 1.059 1.092 85.4
C5–H14 1.247 1.088 -211.2
C6–H15 1.362 1.094 -305.5
C6–H16 0.835 1.090 1777.2
O7–H17 0.969 0.969 -39.4
O9–H18 1.067 0.960 -360.3